## Calculated bond dissociation enthalpies (isolated molecules, 298.15 K, some bonds left out, ±0.4 kcal/mol)

### O=NOCO

bond	radicals formed	bond dissociation enthalpy (kcal/mol)
N-O	[N]=O + [O]CO	39.1
C-O	[O]N=O + [CH2]O	62.0
C-O	[CH2]ON=O + [OH]	97.4
O-H	[O]CON=O + [H]	105.9

### OC1CCCC1Br

bond	radicals formed	bond dissociation enthalpy (kcal/mol)
C-O	[OH] + BrC1[CH]CCC1	90.6
C-Br	OC1[CH]CCC1 + [Br]	70.3
O-H	[O]C1CCCC1Br + [H]	105.4
C-H	O[C]1CCCC1Br + [H]	89.3
C-H	OC1[CH]CCC1Br + [H]	97.7
C-H	OC1C[CH]CC1Br + [H]	97.1
C-H	OC1CC[CH]C1Br + [H]	93.7
C-H	OC1CCC[C]1Br + [H]	96.5

### CCC(=O)CCO

bond	radicals formed	bond dissociation enthalpy (kcal/mol)
C-C	[CH3] + [CH2]C(=O)CCO	84.6
C-C	[CH2]C + O=[C]CCO	85.0
C-C	CC[C]=O + [CH2]CO	86.3
C-C	[CH2]C(=O)CC + [CH2]O	83.4
C-O	[CH2]CC(=O)CC + [OH]	96.4
C-H	[CH2]CC(=O)CCO + [H]	101.8
C-H	C[CH]C(=O)CCO + [H]	91.2
C-H	CCC(=O)[CH]CO + [H]	94.1
C-H	CCC(=O)C[CH]O + [H]	95.7
O-H	CCC(=O)CC[O] + [H]	107.7

### NCC(=O)SCC1CC1

bond	radicals formed	bond dissociation enthalpy (kcal/mol)
C-N	[NH2] + [CH2]C(=O)SCC1CC1	81.1
C-C	[CH2]N + O=[C]SCC1CC1	75.8
C-S	NC[C]=O + [S]CC1CC1	75.5
C-S	NCC(=O)[S] + [CH2]C1CC1	74.1
C-C	[CH2]SC(=O)CN + [CH]1CC1	93.5
N-H	[NH]CC(=O)SCC1CC1 + [H]	100.7
C-H	N[CH]C(=O)SCC1CC1 + [H]	78.3
C-H	NCC(=O)S[CH]C1CC1 + [H]	93.7
C-H	NCC(=O)SC[C]1CC1 + [H]	107.0
C-H	NCC(=O)SCC1[CH]C1 + [H]	109.0